A relaxed molecule, calculated positions (Å). Atoms in no particular order

C1: at (-1.139, 3.928, -0.412)
C2: at (0.372, -0.940, 0.493)
H3: at (0.251, -4.146, -1.025)
C4: at (0.074, 1.430, -0.225)
H5: at (-2.844, 2.999, 0.484)
H6: at (-1.769, 0.778, 0.659)
C7: at (0.760, 2.517, -0.773)
C8: at (-1.832, 2.858, 0.133)
H9: at (1.679, 0.215, -0.561)
H10: at (1.774, 2.387, -1.127)
Cl11: at (-1.897, 5.480, -0.527)
C12: at (-1.235, 1.607, 0.230)
N13: at (1.267, -1.973, 0.341)
C14: at (-0.123, -4.005, -0.011)
H15: at (-0.349, -4.986, 0.406)
H16: at (1.835, -1.962, -0.489)
H17: at (0.697, 4.599, -1.293)
O18: at (-0.622, -1.025, 1.187)
C19: at (0.903, -3.287, 0.850)
H20: at (0.517, -3.143, 1.856)
N21: at (0.742, 0.198, -0.197)
H22: at (1.821, -3.869, 0.926)
H23: at (-1.044, -3.428, -0.054)
C24: at (0.161, 3.763, -0.870)

Bonds of each atom but hydrogen, with their lengths:
C1: C8 1.386, Cl11 1.731, C24 1.388
C2: N13 1.375, O18 1.215, N21 1.381
C4: C7 1.397, C12 1.397, N21 1.402
C7: C4 1.397, H10 1.082, C24 1.386
C8: C1 1.386, H5 1.080, C12 1.390
Cl11: C1 1.731
C12: C4 1.397, H6 1.075, C8 1.390
N13: C2 1.375, H16 1.006, C19 1.455
C14: H3 1.090, H15 1.090, C19 1.520, H23 1.088
O18: C2 1.215
C19: N13 1.455, C14 1.520, H20 1.087, H22 1.090
N21: C2 1.381, C4 1.402, H9 1.005
C24: C1 1.388, C7 1.386, H17 1.079

Double bond: C2=O18
Aromatic bonds: C1:C8, C1:C24, C4:C7, C4:C12, C7:C24, C8:C12

SMILES: CCNC(=O)Nc1ccc(Cl)cc1

Atoms in the order of the SMILES: C14, C19, N13, C2, O18, N21, C4, C12, C8, C1, Cl11, C24, C7